Calculated isomers (gas phase, 298.15 K)

C6H11O5P (±0.5 kcal/mol):

| isomer | ΔH relative to the lowest isomer listed (kcal/mol) |
| --- | --- |
| COP(=O)(OC)O/C=C\CC=O | 0.0 |
| COC(=O)/C=C/P(=O)(OC)OC | 2.6 |

C8H11NO (±0.5 kcal/mol):

| isomer | ΔH relative to the lowest isomer listed (kcal/mol) |
| --- | --- |
| CC(=O)Cc1ccc(C)[nH]1 | 0.0 |
| NC(=O)C1=C[C@H]2CC[C@@H]1C2 | 2.2 |
| CCC/C=C/C(=O)CC#N | 19.2 |
| COC1=CCC[C@H]1CC#N | 23.1 |
| N#CCCC(=O)C1CCC1 | 23.7 |
| C=C(C)C/C(O)=C/CC#N | 26.0 |
| C#CCCC(=O)/N=C/CC | 46.9 |
| C#CCC(=O)NCC1CC1 | 50.8 |

C7H9ClO (±0.19 kcal/mol):

| isomer | ΔH relative to the lowest isomer listed (kcal/mol) |
| --- | --- |
| C#CC/C=C/OCCCl | 0.0 |
| C#CC/C=C\OCCCl | 1.1 |